Bond dissociation enthalpy by substituent (calculated, gas phase, 298.15 K, ±0.6 kcal/mol):

| substituent | molecule | product | bond dissociation enthalpy (kcal/mol) |
| --- | --- | --- | --- |
| dihydroxyboryl | O=CC(CB(O)O)C(=O)O | O=C[C](CB(O)O)C(=O)O + [H] | 83.2 |
| H | CC(C=O)C(=O)O | C[C](C=O)C(=O)O + [H] | 85.7 |
| 4-cyanophenyl | N#Cc1ccc(CC(C=O)C(=O)O)cc1 | N#Cc1ccc(C[C](C=O)C(=O)O)cc1 + [H] | 86.5 |
| propynyl | CC#CCC(C=O)C(=O)O | CC#CC[C](C=O)C(=O)O + [H] | 86.2 |
| isopropyl | CC(C)CC(C=O)C(=O)O | CC(C)C[C](C=O)C(=O)O + [H] | 85.6 |

| substituent | molecule | product | bond dissociation enthalpy (kcal/mol) |
| --- | --- | --- | --- |
| benzyl | c1ccc(CCOCOCc2cccs2)cc1 | [CH2]Cc1ccccc1 + [O]COCc1cccs1 | 85.8 |
| methylsulfinyl | CS(=O)COCOCc1cccs1 | [CH2]S(C)=O + [O]COCc1cccs1 | 83.7 |
| H | COCOCc1cccs1 | [CH3] + [O]COCc1cccs1 | 83.0 |
| acetoxy | CC(=O)OCOCOCc1cccs1 | [CH2]OC(C)=O + [O]COCc1cccs1 | 88.6 |
| phenoxy | c1ccc(OCOCOCc2cccs2)cc1 | [CH2]Oc1ccccc1 + [O]COCc1cccs1 | 87.1 |